## Geometry (calculated, gas phase, Å, at the energy minimum)

19
C6H11NO
H 2.17 2.43 -1.16
C 2.17 1.35 -1.01
O -2.50 -2.14 2.52
C -0.79 -0.30 -0.08
H 0.32 1.00 -2.06
H 2.61 1.14 -0.04
H 1.27 -1.02 0.01
H -3.38 -2.50 2.47
H 2.81 0.92 -1.78
H 0.28 1.28 0.98
H -0.49 -1.04 2.00
N -2.34 -1.54 1.26
C -0.24 1.14 0.02
H -0.93 1.96 -0.13
C -1.19 -1.00 1.17
H 0.52 -1.43 -1.55
C 0.55 -0.70 -0.74
H -1.61 -0.36 -0.80
C 0.77 0.79 -1.09
SMILES: C[C@H]1C[C@@H](/C=N/O)C1

19
C6H11NO
H 2.42 -0.20 2.17
C 1.64 0.53 1.98
C 0.60 -0.64 -0.13
H -1.11 -1.91 -3.54
O -1.02 -1.56 -2.65
C -1.13 0.45 -1.75
H -1.27 1.52 -1.85
H 0.03 -0.89 1.94
H 1.36 0.99 2.93
C 0.45 -0.11 1.31
N -1.22 -0.18 -2.86
H 2.06 1.31 1.34
H 0.80 -1.70 -0.28
H 1.33 -0.05 -0.69
C -0.84 -0.14 -0.42
H -1.56 0.95 1.43
C -0.70 0.80 0.79
H -0.30 1.77 0.49
H -1.55 -0.95 -0.22
SMILES: C[C@H]1C[C@@H](/C=N\O)C1

22
C6H12N2O2
H -0.75 0.19 -1.96
H -2.49 0.05 0.13
N -0.98 -1.05 2.38
O 3.41 2.53 -1.37
H 1.46 2.33 -0.05
H -1.98 -1.93 -1.32
H -0.97 0.89 1.75
H -0.50 -0.78 3.23
H -2.11 -2.39 0.38
C 0.80 0.23 -0.42
H -0.87 1.54 -0.83
C 1.69 1.41 -0.58
H 4.16 2.33 -1.94
H 1.26 -0.62 -0.93
C -0.63 0.48 -0.92
C -0.72 -0.10 1.35
H -0.65 -1.96 2.11
H -0.52 -2.24 -0.38
O 0.67 -0.09 0.97
C -1.47 -0.34 0.05
N 2.72 1.32 -1.33
C -1.52 -1.81 -0.34
SMILES: C[C@@H]1C[C@@H](/C=N/O)O[C@@H]1N

22
C6H12N2O2
H -3.02 -2.23 -2.31
C 0.62 0.64 1.31
C 1.33 -0.12 0.20
H -1.19 0.37 -1.13
H 0.35 -1.44 -1.27
N -2.97 -1.61 -0.55
H 0.11 -1.89 0.42
O -0.72 0.84 0.81
H -2.64 -0.76 1.22
C -2.27 -0.86 0.21
H 1.20 2.54 0.92
H 2.17 -0.67 0.61
H 2.59 1.48 -0.56
H 0.75 2.28 2.47
H 0.57 0.02 2.21
H 1.01 1.39 -1.34
C 0.22 -1.04 -0.27
H 2.25 0.20 -1.73
C 1.82 0.80 -0.92
O -2.40 -1.68 -1.83
C -1.02 -0.14 -0.18
N 1.24 1.87 1.69
SMILES: C[C@@H]1C[C@@H](/C=N\O)O[C@@H]1N

22
C6H12N2O2
C 0.10 -0.45 -0.92
O 1.11 0.28 1.10
H 0.30 -1.56 1.59
C -1.95 -1.57 0.13
H -0.07 -0.19 3.42
C 1.18 1.83 -0.70
N 1.47 2.33 -1.84
H -1.44 0.51 0.23
H -2.59 -1.56 1.01
H 0.86 2.55 0.05
C -0.04 -0.53 1.43
O 1.87 1.31 -2.72
H -0.92 0.90 2.54
H -2.58 -1.47 -0.76
H 0.45 -1.46 -1.12
H 2.22 -0.01 -0.63
C -0.93 -0.46 0.20
C 1.25 0.38 -0.32
H -1.45 -2.54 0.08
N -0.68 -0.08 2.62
H 2.09 1.81 -3.51
H -0.26 -0.03 -1.86
SMILES: C[C@@H]1C[C@@H](/C=N\O)O[C@H]1N

40
C13H18N4O4S
C 0.89 1.71 1.01
N -1.06 -0.38 -3.62
H -0.75 1.23 -0.33
H 2.87 -1.77 -0.11
O -2.45 -0.03 1.21
H -0.10 -1.65 2.00
H 1.45 -2.82 -0.11
N -1.12 -0.11 -4.94
C 1.94 -1.98 0.41
C -1.76 -1.46 -3.34
C -0.60 1.42 0.74
H -0.97 0.39 2.59
N 2.75 3.12 -0.04
H 2.85 3.73 0.75
C 1.41 2.58 -0.15
H 0.85 -0.45 -0.60
C 0.95 2.56 2.26
H 2.71 0.55 0.81
O -1.26 -1.34 -1.07
C -1.91 -2.05 -1.98
C 1.69 0.41 1.17
C 1.04 -0.76 0.43
H -1.21 2.29 0.99
O -2.54 -3.06 -1.79
H 3.44 2.38 0.06
H -3.49 -1.53 0.29
H 2.17 -2.31 1.42
N -1.82 -0.92 -5.65
H -1.17 -2.92 0.27
C -1.08 0.21 1.51
H 0.45 3.54 2.16
H -2.78 -1.99 1.85
C -0.30 -1.06 1.10
C -2.62 -1.41 0.93
H 1.78 0.17 2.23
S -2.48 -2.13 -4.71
H 1.34 1.99 -1.07
O 1.48 2.26 3.30
C -1.32 -1.84 0.29
H 0.72 3.42 -0.29
SMILES: C[C@@H]1C[C@@](C=O)(CN)C[C@H]2OC[C@@H](OC(=O)c3nnns3)[C@@H]12